# Calculated deprotonation enthalpies (isolated molecules, 298.15 K, from a machine-learned potential, ±2 kJ/mol)

## Oc1ncccc1F

ion formed: atom, deprotonation enthalpy (kJ/mol)
[O-]c1ncccc1F: O, 1432

## CS(=O)(=O)C1C(=O)NC(=O)C1c1ccccc1

CS(=O)(=O)C1C(=O)[N-]C(=O)C1c1ccccc1: N, 1372
CS(=O)(=O)[C-]1C(=O)NC(=O)C1c1ccccc1: C, 1387
CS(=O)(=O)C1C(=O)NC(=O)[C-]1c1ccccc1: C, 1392
[CH2-]S(=O)(=O)C1C(=O)NC(=O)C1c1ccccc1: C, 1474